**Conformers, computed (gas phase, atoms numbered as in the SMILES, hydrogens last, machine-learned potential, ±0.4 kJ/mol)**

CC#C[C@@H](CN)N=O:

conformer: shape | ΔE (kJ/mol)
- 1: C3-C4-C5-N6 51°; C4-C5-N6-H15 59°; C3-C4-N7-O8 119° | 0.00
- 2: C3-C4-C5-N6 -171°; C4-C5-N6-H15 -81°; C3-C4-N7-O8 -120° | 1.91
- 3: C3-C4-C5-N6 -64°; C4-C5-N6-H15 -177°; C3-C4-N7-O8 123° | 3.52
- 4: C3-C4-C5-N6 -171°; C4-C5-N6-H15 -159°; C3-C4-N7-O8 -103° | 8.60
- 5: C3-C4-C5-N6 53°; C4-C5-N6-H15 -178°; C3-C4-N7-O8 114° | 8.87

COC[C@@H]1S[C@@H](F)C[C@@H]([C@@H](O)[C@H]2C[C@H](C)CC[C@H]2N)N1C=O:

- 1: C1-O2-C3-C4 -176°; O2-C3-C4-S5 51°; C8-C9-C10-O11 64°; C9-C10-O11-H34 155°; C9-C10-C12-C13 66°; C10 on C12 axial; C15 on C14 equatorial; N19 on C18 equatorial; hydrogen bond O11-H···N19 1.79 Å | 0.00
- 2: C1-O2-C3-C4 -176°; O2-C3-C4-S5 50°; C8-C9-C10-O11 62°; C9-C10-O11-H34 -170°; C9-C10-C12-C13 79°; C10 on C12 equatorial; C15 on C14 axial; N19 on C18 axial; hydrogen bond O11-H···N19 2.12 Å | 5.02
- 3: C1-O2-C3-C4 179°; O2-C3-C4-S5 -178°; C8-C9-C10-O11 178°; C9-C10-O11-H34 19°; C9-C10-C12-C13 97°; C10 on C12 equatorial; C15 on C14 axial; N19 on C18 axial; hydrogen bond O11-H···O22 1.90 Å; hydrogen bond N19-H···O11 2.21 Å | 25.36
- 4: C1-O2-C3-C4 102°; O2-C3-C4-S5 -77°; C8-C9-C10-O11 176°; C9-C10-O11-H34 24°; C9-C10-C12-C13 97°; C10 on C12 equatorial; C15 on C14 axial; N19 on C18 axial; hydrogen bond O11-H···O22 1.94 Å; hydrogen bond N19-H···O11 2.23 Å | 33.29

COC[C@@H]1S[C@@H](F)C[C@H]([C@@H](O)[C@@H]2C[C@@H](C)CC[C@@H]2N)N1C=O:

- 1: C1-O2-C3-C4 -179°; O2-C3-C4-S5 -175°; C8-C9-C10-O11 50°; C9-C10-O11-H34 176°; C9-C10-C12-C13 -70°; C10 on C12 equatorial; C15 on C14 axial; N19 on C18 axial; hydrogen bond O11-H···N19 1.94 Å | 0.00
- 2: C1-O2-C3-C4 -171°; O2-C3-C4-S5 68°; C8-C9-C10-O11 -26°; C9-C10-O11-H34 -53°; C9-C10-C12-C13 -65°; C10 on C12 equatorial; C15 on C14 axial; N19 on C18 axial; hydrogen bond O11-H···O2 1.84 Å; hydrogen bond N19-H···O11 2.11 Å | 36.07
- 3: C1-O2-C3-C4 65°; O2-C3-C4-S5 -179°; C8-C9-C10-O11 42°; C9-C10-O11-H34 87°; C9-C10-C12-C13 -143°; C10 on C12 equatorial; C15 on C14 axial; N19 on C18 axial; hydrogen bond N19-H···O2 2.16 Å | 38.16
- 4: C1-O2-C3-C4 -172°; O2-C3-C4-S5 -172°; C8-C9-C10-O11 -53°; C9-C10-O11-H34 89°; C9-C10-C12-C13 172°; C10 on C12 equatorial; C15 on C14 axial; N19 on C18 axial | 38.82

COC[C@@H]1S[C@@H](F)C[C@H]([C@H](O)[C@H]2C[C@H](C)CC[C@H]2N)N1C=O:

- 1: C1-O2-C3-C4 74°; O2-C3-C4-S5 -168°; C8-C9-C10-O11 -61°; C9-C10-O11-H34 179°; C9-C10-C12-C13 80°; C10 on C12 equatorial; C15 on C14 axial; N19 on C18 axial; hydrogen bond O11-H···N19 1.95 Å | 0.00
- 2: C1-O2-C3-C4 179°; O2-C3-C4-S5 -162°; C8-C9-C10-O11 -62°; C9-C10-O11-H34 -176°; C9-C10-C12-C13 76°; hydrogen bond O11-H···N19 1.92 Å | 8.96
- 3: C1-O2-C3-C4 -82°; O2-C3-C4-S5 -67°; C8-C9-C10-O11 -62°; C9-C10-O11-H34 179°; C9-C10-C12-C13 80°; C10 on C12 equatorial; C15 on C14 axial; N19 on C18 axial; hydrogen bond O11-H···N19 1.96 Å | 9.72
- 4: C1-O2-C3-C4 -173°; O2-C3-C4-S5 59°; C8-C9-C10-O11 -47°; C9-C10-O11-H34 -63°; C9-C10-C12-C13 130°; C10 on C12 axial; C15 on C14 equatorial; N19 on C18 equatorial; hydrogen bond O11-H···O2 1.73 Å | 18.65
- 5: C1-O2-C3-C4 171°; O2-C3-C4-S5 -71°; C8-C9-C10-O11 -51°; C9-C10-O11-H34 172°; C9-C10-C12-C13 147°; C10 on C12 axial; C15 on C14 equatorial; N19 on C18 equatorial | 24.00

COC[C@@H]1S[C@H](F)C[C@@H]([C@H](O)[C@@H]2C[C@H](C)CC[C@@H]2N)N1C=O:

- 1: C1-O2-C3-C4 178°; O2-C3-C4-S5 -177°; C8-C9-C10-O11 -52°; C9-C10-O11-H34 -177°; C9-C10-C12-C13 -99°; C10 on C12 equatorial; C15 on C14 equatorial; N19 on C18 axial; hydrogen bond O11-H···N19 1.96 Å | 0.00
- 2: C1-O2-C3-C4 63°; O2-C3-C4-S5 179°; C8-C9-C10-O11 44°; C9-C10-O11-H34 -88°; C9-C10-C12-C13 -170°; C10 on C12 equatorial; C15 on C14 equatorial; N19 on C18 axial; hydrogen bond O11-H···N19 1.94 Å | 4.01
- 3: C1-O2-C3-C4 171°; O2-C3-C4-S5 -68°; C8-C9-C10-O11 -67°; C9-C10-O11-H34 166°; C9-C10-C12-C13 178°; C10 on C12 equatorial; C15 on C14 equatorial; N19 on C18 axial; hydrogen bond N19-H···O11 2.21 Å | 14.92
- 4: C1-O2-C3-C4 175°; O2-C3-C4-S5 -72°; C8-C9-C10-O11 62°; C9-C10-O11-H34 -105°; C9-C10-C12-C13 -155°; C10 on C12 equatorial; C15 on C14 equatorial; N19 on C18 axial; hydrogen bond O11-H···N19 1.82 Å | 15.93
- 5: C1-O2-C3-C4 74°; O2-C3-C4-S5 179°; C8-C9-C10-O11 171°; C9-C10-O11-H34 33°; C9-C10-C12-C13 -173°; C10 on C12 equatorial; C15 on C14 equatorial; N19 on C18 axial; hydrogen bond O11-H···O22 1.85 Å; hydrogen bond N19-H···O11 2.11 Å | 21.43

C#C/C=C/[C@@H]1C[C@@H]1[S@@](C)=O:

- 1: C3-C4-C5-C6 -150°; C6-C7-S8-C9 -140° | 0.00
- 2: C3-C4-C5-C6 -28°; C6-C7-S8-C9 94° | 9.44
- 3: C3-C4-C5-C6 117°; C6-C7-S8-C9 91° | 10.76